Reaction energies, calculated (isolated molecules, 298.15 K, from a machine-learned potential, ±0.6 kcal/mol)

reaction	heat of reaction (kcal/mol)	Gibbs energy of reaction (kcal/mol)
O=C1NC(=O)C(Cl)C1F + hydrogen chloride, Cl -> O=C1CC(F)C(=O)N1 + chlorine, ClCl	23.1	22.3
O=C1CC(F)(Cl)C(=O)N1 + hydrogen chloride, Cl -> O=C1CC(F)C(=O)N1 + chlorine, ClCl	28.4	27.5
O=C1CC(Cl)C(=O)N1 + hydrogen chloride, Cl -> O=C1CCC(=O)N1 + chlorine, ClCl	24.3	24.0
O=C1CC(CO)C(=O)N1 -> O=CC1CC(=O)NC1=O + hydrogen, [H][H]	20.0	10.8
COC(O)C1CC(=O)NC1=O -> O=CC1CC(=O)NC1=O + methanol, CO	16.2	2.7
O=CC1(Cl)CC(=O)NC1=O + hydrogen chloride, Cl -> O=CC1CC(=O)NC1=O + chlorine, ClCl	24.7	24.1
formaldehyde, C=O + CC1CC(=O)NC1=O -> O=CC1CC(=O)NC1=O + methane, C	-8.6	-7.3
C#CC1(Cl)NC(=O)NC1=O + hydrogen chloride, Cl -> C#CC1NC(=O)NC1=O + chlorine, ClCl	25.7	25.1
acetylene, C#C + CC1NC(=O)NC1=O -> C#CC1NC(=O)NC1=O + methane, C	-0.5	-0.4
C=CC1NC(=O)NC1=O -> C#CC1NC(=O)NC1=O + hydrogen, [H][H]	45.0	36.4
O=C1NC(=O)C(CCCl)N1 -> C=CC1NC(=O)NC1=O + hydrogen chloride, Cl	16.0	4.9
ethylene, C=C + CC1NC(=O)NC1=O -> C=CC1NC(=O)NC1=O + methane, C	-3.6	-2.8
CC(O)C1NC(=O)NC1=O -> C=CC1NC(=O)NC1=O + water, O	15.4	3.3
CCC1NC(=O)NC1=O -> C=CC1NC(=O)NC1=O + hydrogen, [H][H]	32.0	23.2
O=C1NC(=O)C(OCCl)N1 + hydrogen chloride, Cl -> COC1NC(=O)NC1=O + chlorine, ClCl	31.2	30.6
COC1(Cl)NC(=O)NC1=O + hydrogen chloride, Cl -> COC1NC(=O)NC1=O + chlorine, ClCl	30.2	29.7
CS(=O)C1NC(=O)NC1=O + water, O -> CSC1NC(=O)NC1=O + hydrogen peroxide, OO	51.5	50.0
CSC1(Cl)NC(=O)NC1=O + hydrogen chloride, Cl -> CSC1NC(=O)NC1=O + chlorine, ClCl	27.1	26.6
O=C1NC(=O)C(SCCl)N1 + hydrogen chloride, Cl -> CSC1NC(=O)NC1=O + chlorine, ClCl	26.2	25.6
CC1NC(=O)NC1=O + methylamine, CN -> NCC1NC(=O)NC1=O + methane, C	-5.7	-3.4
NC(Cl)C1NC(=O)NC1=O + hydrogen chloride, Cl -> NCC1NC(=O)NC1=O + chlorine, ClCl	34.5	33.7
NCC1(Cl)NC(=O)NC1=O + hydrogen chloride, Cl -> NCC1NC(=O)NC1=O + chlorine, ClCl	29.6	28.7